**Tautomers (calculated, isolated molecules, 298.15 K, ±2 kJ/mol)**

tautomer A        tautomer B        ΔH (A to B) (kJ/mol)  ΔG (A to B) (kJ/mol)
CCCC(CCO)=C(O)OC  CCCC(CCO)C(=O)OC  -104                  -105